Conformers (computed, isolated molecules, atoms numbered as in the SMILES, hydrogens last, from a machine-learned potential, ±0.4 kJ/mol)

**CCOc1c(CNO)cc2[nH]nnc2c1C#C[C@H]1OCOC[C@H]1S**

conformer	shape	energy above the lowest (kJ/mol)
1	C1-C2-O3-C4 -163°; C2-O3-C4-C5 -110°; C4-C5-C6-N7 -164°; C5-C6-N7-O8 82°; C6-N7-O8-H33 -122°; C17 on C18 equatorial; S24 on C23 axial	0.00
2	C1-C2-O3-C4 -50°; C2-O3-C4-C5 139°; C4-C5-C6-N7 -68°; C5-C6-N7-O8 -53°; C6-N7-O8-H33 -125°; C17 on C18 equatorial; S24 on C23 axial	0.82
3	C1-C2-O3-C4 -48°; C2-O3-C4-C5 133°; C4-C5-C6-N7 -82°; C5-C6-N7-O8 -171°; C6-N7-O8-H33 -122°; C17 on C18 equatorial; S24 on C23 axial	1.96
4	C1-C2-O3-C4 -162°; C2-O3-C4-C5 -111°; C4-C5-C6-N7 -69°; C5-C6-N7-O8 -58°; C6-N7-O8-H33 58°; C17 on C18 equatorial; S24 on C23 axial	2.24
5	C1-C2-O3-C4 -158°; C2-O3-C4-C5 154°; C4-C5-C6-N7 170°; C5-C6-N7-O8 -176°; C6-N7-O8-H33 -125°	11.84

**CCOc1c(CO)ccc(N(O)C(C)=O)c1C(C)C**

conformer	shape	energy above the lowest (kJ/mol)
1	C1-C2-O3-C4 -178°; C2-O3-C4-C5 -78°; C4-C5-C6-O7 -48°; C5-C6-O7-H27 46°; C9-C10-N11-O12 -101°; hydrogen bond O12-H···O15 1.87 Å	0.00
2	C1-C2-O3-C4 -179°; C2-O3-C4-C5 -73°; C4-C5-C6-O7 -146°; C5-C6-O7-H27 63°; C9-C10-N11-O12 -103°; hydrogen bond O12-H···O15 1.87 Å	1.27
3	C1-C2-O3-C4 180°; C2-O3-C4-C5 -87°; C4-C5-C6-O7 92°; C5-C6-O7-H27 178°; C9-C10-N11-O12 -107°; hydrogen bond O12-H···O15 1.86 Å	4.77
4	C1-C2-O3-C4 -177°; C2-O3-C4-C5 -76°; C4-C5-C6-O7 119°; C5-C6-O7-H27 -49°; C9-C10-N11-O12 109°; hydrogen bond O12-H···O15 1.87 Å	4.78
5	C1-C2-O3-C4 -171°; C2-O3-C4-C5 93°; C4-C5-C6-O7 59°; C5-C6-O7-H27 -58°; C9-C10-N11-O12 -76°; hydrogen bond O12-H···O15 1.87 Å	4.81

**CCOc1c(Cl)ncc2nnn(C(F)F)c12**

conformer	shape	energy above the lowest (kJ/mol)
1	C1-C2-O3-C4 -176°; C2-O3-C4-C5 -80°; N11-N12-C13-F14 122°	0.00
2	C1-C2-O3-C4 -41°; C2-O3-C4-C5 -63°; N11-N12-C13-F14 123°	5.20
3	C1-C2-O3-C4 -178°; C2-O3-C4-C5 80°; N11-N12-C13-F14 47°	7.71

**CCOc1c(F)cccc1CCO**

conformer	shape	energy above the lowest (kJ/mol)
1	C1-C2-O3-C4 180°; C2-O3-C4-C5 -79°; C9-C10-C11-C12 -105°; C10-C11-C12-O13 -81°; C11-C12-O13-H26 38°	0.00
2	C1-C2-O3-C4 -73°; C2-O3-C4-C5 -68°; C9-C10-C11-C12 -106°; C10-C11-C12-O13 -82°; C11-C12-O13-H26 39°	2.56
3	C1-C2-O3-C4 -52°; C2-O3-C4-C5 -52°; C9-C10-C11-C12 -96°; C10-C11-C12-O13 62°; C11-C12-O13-H26 -62°	3.72
4	C1-C2-O3-C4 179°; C2-O3-C4-C5 -73°; C9-C10-C11-C12 -98°; C10-C11-C12-O13 179°; C11-C12-O13-H26 69°	5.33
5	C1-C2-O3-C4 -154°; C2-O3-C4-C5 -45°; C9-C10-C11-C12 -98°; C10-C11-C12-O13 67°; C11-C12-O13-H26 -169°	7.77